Calculated positions (Å), displacements from the relaxed shape (Å), forces (eV/Å, ±0.009) and work on the way back, half of force times distance (eV), a distorted molecule. Atoms in the order of the SMILES, hydrogens last

N#C/C=C\Cc1cccs1:

N1: at (0.61, 4.06, 0.76); moved by (0.01, 0.03, 0.00); force (-0.05, -0.02, -0.08); work (0.00)
C2: at (1.20, 3.13, 0.40); moved by (-0.02, 0.01, -0.01); force (0.32, -0.17, 0.22); work (0.01)
C3: at (1.99, 1.99, 0.01); moved by (-0.01, -0.01, 0.03); force (0.31, 0.93, 0.20); work (0.00)
C4: at (1.45, 0.94, -0.57); moved by (0.00, 0.02, 0.01); force (-0.61, -1.61, -0.98); work (0.02)
C5: at (-0.02, 0.74, -0.85); moved by (0.00, 0.01, -0.01); force (-0.51, 0.41, 0.23); work (0.00)
C6: at (-0.59, -0.48, -0.11); moved by (-0.03, -0.01, 0.02); force (0.48, 0.72, -1.06); work (0.02)
C7: at (-1.17, -1.60, -0.69); moved by (-0.05, -0.01, -0.01); force (1.25, 1.32, 1.44); work (0.05)
C8: at (-1.48, -2.55, 0.26); moved by (0.05, 0.00, -0.03); force (-1.91, -1.94, 1.93); work (0.08)
C9: at (-1.28, -2.12, 1.57); moved by (-0.03, 0.02, 0.01); force (0.31, -0.79, -1.01); work (0.02)
S10: at (-0.49, -0.62, 1.58); moved by (0.02, -0.03, -0.01); force (-0.13, 0.49, 0.09); work (0.01)
H11: at (3.06, 2.05, 0.15); moved by (0.00, -0.01, 0.00); force (-0.03, 0.14, 0.12); work (0.00)
H12: at (2.09, 0.11, -0.92); moved by (-0.01, 0.00, -0.05); force (-0.09, 0.40, 0.35); work (0.01)
H13: at (-0.54, 1.67, -0.53); moved by (0.02, 0.04, 0.02); force (0.16, -0.71, -0.32); work (0.02)
H14: at (-0.18, 0.61, -1.95); moved by (0.00, 0.02, -0.04); force (0.10, 0.01, 0.83); work (0.02)
H15: at (-1.23, -1.73, -1.70); moved by (0.02, -0.01, 0.05); force (-0.29, -0.17, -2.09); work (0.05)
H16: at (-2.02, -3.51, 0.05); moved by (-0.03, -0.02, -0.01); force (0.76, 1.05, 0.15); work (0.02)
H17: at (-1.45, -2.65, 2.49); moved by (0.00, 0.00, 0.00); force (-0.05, -0.06, 0.00); work (0.00)

Sum of the work: 0.32 eV. Energy above the relaxed shape: 0.28 eV